# Computed conformers (gas phase, atoms numbered as in the SMILES, hydrogens last, machine-learned potential, ±0.4 kJ/mol)

## COC(=O)[C@H]1C[C@H](N(C)C)Cc2c(Cl)cccc21

conformer	shape	energy above the lowest (kJ/mol)
1	C1-O2-C3-O4 -3°; O2-C3-C5-C6 168°; C6-C7-N8-C9 68°	0.0
2	C1-O2-C3-O4 -1°; O2-C3-C5-C6 -171°; C6-C7-N8-C9 64°	0.4
3	C1-O2-C3-O4 0°; O2-C3-C5-C6 -125°; C6-C7-N8-C9 -175°	1.3
4	C1-O2-C3-O4 2°; O2-C3-C5-C6 80°; C6-C7-N8-C9 -65°	2.1
5	C1-O2-C3-O4 0°; O2-C3-C5-C6 -91°; C6-C7-N8-C9 -65°	4.5

## COC(=O)[C@H]1C[C@](N)(C(=O)O)CCN1

conformer	shape	energy above the lowest (kJ/mol)
1	C1-O2-C3-O4 -3°; O2-C3-C5-C6 145°; C6-C7-N8-H21 153°; C6-C7-C9-O10 -73°; C7-C9-O11-H23 3°; C3 on C5 axial; N8 on C7 axial; C9 on C7 equatorial; hydrogen bond N8-H···O4 1.94 Å; hydrogen bond O11-H···N8 1.84 Å	0.0
2	C1-O2-C3-O4 -2°; O2-C3-C5-C6 172°; C6-C7-N8-H21 87°; C6-C7-C9-O10 -44°; C7-C9-O11-H23 -3°; hydrogen bond O11-H···N8 1.85 Å	6.4
3	C1-O2-C3-O4 3°; O2-C3-C5-C6 -89°; C6-C7-N8-H21 44°; C6-C7-C9-O10 -78°; C7-C9-O11-H23 4°; C3 on C5 axial; N8 on C7 axial; C9 on C7 equatorial; hydrogen bond O11-H···N8 1.89 Å	13.6
4	C1-O2-C3-O4 7°; O2-C3-C5-C6 61°; C6-C7-N8-H21 176°; C6-C7-C9-O10 -31°; C7-C9-O11-H23 176°	15.5
5	C1-O2-C3-O4 -4°; O2-C3-C5-C6 147°; C6-C7-N8-H21 39°; C6-C7-C9-O10 -84°; C7-C9-O11-H23 7°; hydrogen bond O11-H···N8 1.88 Å; hydrogen bond N14-H···O10 2.27 Å	16.2

## COC(=O)[C@H]1C[C@@](N)(C(=O)O)CCN1

conformer	shape	energy above the lowest (kJ/mol)
1	C1-O2-C3-O4 -1°; O2-C3-C5-C6 -165°; C6-C7-N8-H21 178°; C6-C7-C9-O10 -122°; C7-C9-O11-H23 -180°; C3 on C5 equatorial; N8 on C7 axial; C9 on C7 equatorial	0.0
2	C1-O2-C3-O4 1°; O2-C3-C5-C6 84°; C6-C7-N8-H21 -179°; C6-C7-C9-O10 -119°; C7-C9-O11-H23 -180°; C3 on C5 equatorial; N8 on C7 axial; C9 on C7 equatorial	0.2
3	C1-O2-C3-O4 -1°; O2-C3-C5-C6 38°; C6-C7-N8-H21 -176°; C6-C7-C9-O10 121°; C7-C9-O11-H23 -179°; C3 on C5 equatorial; N8 on C7 axial; C9 on C7 equatorial	2.0
4	C1-O2-C3-O4 0°; O2-C3-C5-C6 86°; C6-C7-N8-H21 -177°; C6-C7-C9-O10 115°; C7-C9-O11-H23 -180°; C3 on C5 equatorial; N8 on C7 axial; C9 on C7 equatorial	3.3
5	C1-O2-C3-O4 -1°; O2-C3-C5-C6 -162°; C6-C7-N8-H21 19°; C6-C7-C9-O10 49°; C7-C9-O11-H23 2°; C3 on C5 equatorial; N8 on C7 axial; C9 on C7 equatorial; hydrogen bond O11-H···N8 1.87 Å	3.5